Isomers, computed (isolated molecules, 298.15 K):

C14H26OSSi (±1.1 kJ/mol):

isomer,ΔH relative to the lowest isomer listed (kJ/mol)
CC(=O)[C@H]1CC[C@H]2CSC[C@@H]([Si](C)(C)C)C[C@H]21,4.4
CC(=O)[C@H]1CC[C@@H]2CSC[C@H]([Si](C)(C)C)C[C@H]21,9.5
CC(=O)[C@H]1CC[C@H]2CSC[C@H]([Si](C)(C)C)C[C@H]21,15.4
CC(=O)[C@H]1CC[C@H]2CSC[C@@H]([Si](C)(C)C)C[C@@H]21,0.0

C7H9NO4 (±2 kJ/mol):

isomer,ΔH relative to the lowest isomer listed (kJ/mol)
CC(=O)/C=N/OC(=O)C[C@H]1CO1,450.2
NC(=O)C(=O)CCC(=O)[C@H]1CO1,255.8
COC(=O)C[C@](O)(C#N)[C@@H]1CO1,314.6
O=C1O[C@H](C2CC2)C[C@H]1[N+](=O)[O-],494.2
COCC(=O)OC(=O)CCC#N,218.4
C[C@H]1C(=O)NC(=O)[C@@H]1CC(=O)O,0.0

C4H11BrOSi (±1.4 kJ/mol):

isomer,ΔH relative to the lowest isomer listed (kJ/mol)
CC(C)CO[SiH2]Br,0.0
OCCC[C@H]([SiH3])Br,253.0
COCC[C@H]([SiH3])Br,289.3

C9H14FN7O2 (±1.2 kJ/mol):

isomer,ΔH relative to the lowest isomer listed (kJ/mol)
C[C@H]1[C@H](F)[C@@]2(Oc3nnn[nH]3)C[C@@H](C(N)=O)[C@]12NN,225.1
C[C@H]1[C@H](F)[C@]2(Oc3nnn[nH]3)C[C@H](C(N)=O)[C@]12NN,0.0
C[C@H]1[C@H](F)[C@]2(Oc3nnn[nH]3)C[C@H](C(N)=O)[C@@]12NN,250.6
C[C@H]1[C@H](F)[C@@]2(Oc3nnn[nH]3)C[C@H](C(N)=O)[C@@]12NN,19.9

C11H15N (±0.9 kJ/mol):

isomer,ΔH relative to the lowest isomer listed (kJ/mol)
Cc1cccc(/C=C/CCN)c1,0.0
Cc1cccc(/C=C\CCN)c1,6.8

C13H13NOS (±1.1 kJ/mol):

isomer,ΔH relative to the lowest isomer listed (kJ/mol)
Cc1ccc(C/C(=N/O)c2cccs2)cc1,0.1
Cc1ccc(C/C(=N\O)c2cccs2)cc1,0.0